**Electron affinities of radicals (calculated, isolated molecules, 298.15 K, machine-learned potential, ±0.5 kcal/mol)**

| radical | anion | electron affinity (kcal/mol) |
| --- | --- | --- |
| COCOC(=O)[CH]C1CC1 | COCOC(=O)[CH-]C1CC1 | 39.9 |
| COCOC(=O)[CH]CO | COCOC(=O)[CH-]CO | 51.4 |
| COCOC(=O)[CH]C1CO1 | COCOC(=O)[CH-]C1CO1 | 51.7 |
| COCOC(=O)CC[O] | COCOC(=O)CC[O-] | 54.8 |
| COCOC(=O)[CH]C=O | COCOC(=O)[CH-]C=O | 68.4 |